Calculated tautomeric equilibria (isolated molecules, 298.15 K, from a machine-learned potential, ±0.4 kcal/mol)

tautomer A,tautomer B,ΔH (A to B) (kcal/mol),ΔG (A to B) (kcal/mol)
OC1=CC(C2CC2)N1,O=C1CC(C2CC2)N1,-31.7,-32.2
OC1=NC(C2CC2)C1,O=C1CC(C2CC2)N1,-15.3,-15.9
OC1=NC(C2CCC2)C1,O=C1CC(C2CCC2)N1,-15.3,-15.6
OC1=CC(C2CCC2)N1,O=C1CC(C2CCC2)N1,-31.4,-31.6
OC1=NC(C2CO2)C1,O=C1CC(C2CO2)N1,-15.2,-15.5
OC1=CC(C2CO2)N1,O=C1CC(C2CO2)N1,-31.7,-31.7